# Calculated enthalpies of isomers (gas phase, 298.15 K)

## C9H13NO (±0.9 kJ/mol)

isomer: relative enthalpy (kJ/mol)
- C#CC/C=C/N(C)CC(C)=O: 0
- C#CC/C=C\N(C)CC(C)=O: 14

## C14H27NO (±1.1 kJ/mol)

- CC[C@H]1[C@H]2CCCCN[C@H]2CCC[C@H]1OC: 0
- CC[C@H]1[C@@H]2CCCCN[C@H]2CCC[C@H]1OC: 1
- CC[C@H]1[C@H]2CCCCN[C@@H]2CCC[C@@H]1OC: 3
- CC[C@H]1[C@H]2CCCCN[C@H]2CCC[C@@H]1OC: 11

## C3H7NO (±0.6 kJ/mol)

- CO/C=C\N: 0
- CO/C=C/N: 11

## C12H14O3 (±3 kJ/mol)

- CC(=O)O[C@H]1CCC=C[C@H]1c1ccco1: 0
- CC(=O)O[C@H]1CC[C@@H]1Oc1ccccc1: 11
- COC(=O)[C@H]1C=CCC[C@@H]1c1ccco1: 23

## C12H25NO (±3 kJ/mol)

- CC[C@H]1CC[C@@H](N(C)C)C[C@@H]1CCO: 0
- CC(C)(C)CN1CCCCC[C@H]1CO: 6

## C9H12OSSi (±0.9 kJ/mol)

- O=C1[C@@H]([SiH3])CC[C@H]1c1cccs1: 0
- O=C1[C@H]([SiH3])CC[C@H]1c1cccs1: 2